## Geometry (computed, isolated molecules, Å, at the energy minimum)

### O=C[C@H]1CCC[C@@H]2[C@H]1c1c(Br)ncnc1CCC[C@H]2F, C15H18BrFN2O

38
O=C[C@H]1CCC[C@@H]2[C@H]1c1c(Br)ncnc1CCC[C@H]2F C15H18BrFN2O
O 0.187 3.185 -0.189
C -0.650 2.316 -0.245
C -0.718 1.258 -1.318
C 0.147 1.621 -2.524
C 1.599 1.204 -2.348
C 1.682 -0.297 -2.113
C 0.990 -0.723 -0.811
C -0.482 -0.221 -0.877
C -1.441 -0.691 0.203
C -2.547 -1.492 -0.126
Br -2.931 -1.967 -1.930
N -3.421 -1.974 0.733
C -3.214 -1.645 2.007
N -2.248 -0.868 2.466
C -1.369 -0.383 1.575
C -0.306 0.471 2.197
C 0.837 -0.372 2.755
C 1.485 -1.213 1.665
C 1.858 -0.417 0.415
F 3.168 -0.790 0.080
H -1.473 2.293 0.493
H -1.773 1.276 -1.621
H 0.072 2.693 -2.704
H -0.259 1.110 -3.401
H 2.045 1.750 -1.515
H 2.167 1.470 -3.240
H 1.183 -0.809 -2.941
H 2.713 -0.637 -2.102
H 0.913 -1.816 -0.827
H -0.821 -0.753 -1.765
H -3.914 -2.044 2.728
H 0.112 1.175 1.487
H -0.775 1.044 2.994
H 1.575 0.301 3.193
H 0.464 -1.015 3.553
H 0.827 -2.040 1.388
H 2.405 -1.657 2.043
H 1.912 0.654 0.622

Rotational constants (GHz): 0.358, 0.239, 0.195

### O=C[C@H]1CCC[C@@H]2C[C@@]2(OC(F)(F)F)C1, C10H13F3O2

28
O=C[C@H]1CCC[C@@H]2C[C@@]2(OC(F)(F)F)C1 C10H13F3O2
O -0.210 1.260 -3.536
C 0.653 1.297 -2.693
C 0.570 0.623 -1.346
C 0.755 1.721 -0.262
C 1.124 1.268 1.169
C -0.045 0.771 2.060
C -1.143 0.304 1.148
C -1.959 -0.961 1.071
C -0.789 -0.745 0.152
O 0.367 -1.485 0.581
C 0.489 -2.743 0.138
F 1.464 -3.321 0.823
F -0.618 -3.471 0.286
F 0.817 -2.804 -1.160
C -0.691 -0.249 -1.258
H 1.582 1.870 -2.871
H 1.453 -0.024 -1.283
H -0.124 2.370 -0.250
H 1.579 2.350 -0.610
H 1.616 2.106 1.664
H 1.869 0.476 1.086
H -0.410 1.577 2.698
H 0.303 -0.027 2.713
H -1.653 1.127 0.666
H -2.963 -0.877 0.682
H -1.812 -1.731 1.812
H -0.652 -1.038 -2.006
H -1.572 0.355 -1.476

Rotational constants (GHz): 0.803, 0.493, 0.400